Conformers (calculated, isolated molecules, atoms numbered as in the SMILES, hydrogens last, ±0.1 kcal/mol)

**Cc1cccc2c(O)cccc12**

conformer	shape	energy above the lowest (kcal/mol)
1	C6-C7-O8-H19 180°	0.00
2	C6-C7-O8-H19 1°	1.15

**C=CC[C@@H]1C=C([Si](C)(C)C)C1**

conformer	shape	energy above the lowest (kcal/mol)
1	C1-C2-C3-C4 115°; C2-C3-C4-C5 -72°; C5-C6-Si7-C8 118°	0.00
2	C1-C2-C3-C4 119°; C2-C3-C4-C5 170°; C5-C6-Si7-C8 121°	0.17
3	C1-C2-C3-C4 -1°; C2-C3-C4-C5 172°; C5-C6-Si7-C8 3°	0.26
4	C1-C2-C3-C4 117°; C2-C3-C4-C5 46°; C5-C6-Si7-C8 116°	0.35
5	C1-C2-C3-C4 -123°; C2-C3-C4-C5 44°; C5-C6-Si7-C8 2°	0.92

**COCCC(CN)CN**

conformer	shape	energy above the lowest (kcal/mol)
1	C1-O2-C3-C4 -180°; O2-C3-C4-C5 -58°; C3-C4-C5-C6 179°; C4-C5-C6-N7 -169°; C5-C6-N7-H20 -171°	0.00
2	C1-O2-C3-C4 180°; O2-C3-C4-C5 -83°; C3-C4-C5-C6 -164°; C4-C5-C6-N7 63°; C5-C6-N7-H20 -173°; hydrogen bond N9-H···O2 2.02 Å	0.62
3	C1-O2-C3-C4 71°; O2-C3-C4-C5 60°; C3-C4-C5-C6 153°; C4-C5-C6-N7 64°; C5-C6-N7-H20 -64°; hydrogen bond N9-H···N7 2.27 Å	0.75
4	C1-O2-C3-C4 69°; O2-C3-C4-C5 50°; C3-C4-C5-C6 55°; C4-C5-C6-N7 61°; C5-C6-N7-H20 -65°; hydrogen bond N9-H···N7 2.28 Å	0.76
5	C1-O2-C3-C4 69°; O2-C3-C4-C5 63°; C3-C4-C5-C6 158°; C4-C5-C6-N7 -67°; C5-C6-N7-H20 -69°	1.16

**COC(=O)[C@@H](CO)Cc1ccc(F)cc1**

conformer	shape	energy above the lowest (kcal/mol)
1	C1-O2-C3-O4 -1°; O2-C3-C5-C6 159°; C3-C5-C6-O7 67°; C5-C6-O7-H22 -63°; C3-C5-C8-C9 177°; hydrogen bond O7-H···O4 2.11 Å	0.00
2	C1-O2-C3-O4 -3°; O2-C3-C5-C6 133°; C3-C5-C6-O7 65°; C5-C6-O7-H22 -51°; C3-C5-C8-C9 55°; hydrogen bond O7-H···O4 2.05 Å	0.63
3	C1-O2-C3-O4 1°; O2-C3-C5-C6 173°; C3-C5-C6-O7 -58°; C5-C6-O7-H22 69°; C3-C5-C8-C9 174°; hydrogen bond O7-H···O4 2.17 Å	1.34
4	C1-O2-C3-O4 2°; O2-C3-C5-C6 -3°; C3-C5-C6-O7 -64°; C5-C6-O7-H22 70°; C3-C5-C8-C9 -62°	2.32

**COc1ccc(N(C(N)=O)C(=O)O)cc1**

conformer	shape	energy above the lowest (kcal/mol)
1	C1-O2-C3-C4 2°; C5-C6-N7-C8 94°; C6-N7-C8-N9 -1°; N7-C8-N9-H21 5°; C6-N7-C11-O12 0°; hydrogen bond O13-H···O10 1.60 Å	0.00
2	C1-O2-C3-C4 0°; C5-C6-N7-C8 -89°; C6-N7-C8-N9 179°; N7-C8-N9-H21 2°; C6-N7-C11-O12 180°; hydrogen bond N9-H···O12 1.87 Å	2.49

**CN(C)C[P@@H]S(C)(=O)=O**

conformer	shape	energy above the lowest (kcal/mol)
1	C1-N2-C4-P5 -157°; N2-C4-P5-S6 80°; C4-P5-S6-C7 -91°	0.00
2	C1-N2-C4-P5 -66°; N2-C4-P5-S6 174°; C4-P5-S6-C7 179°	2.67
3	C1-N2-C4-P5 159°; N2-C4-P5-S6 -171°; C4-P5-S6-C7 -93°	2.86
4	C1-N2-C4-P5 158°; N2-C4-P5-S6 -174°; C4-P5-S6-C7 175°	2.94
5	C1-N2-C4-P5 64°; N2-C4-P5-S6 -175°; C4-P5-S6-C7 -92°	3.22